Computed geometry (isolated molecules, Å, at the energy minimum):

20
C7H6O6S
O 2.948 -3.508 -0.790
C -1.121 1.200 0.554
O 2.893 -1.108 -1.423
O 1.101 -2.606 -2.050
O -1.486 3.506 0.897
H -2.696 -0.193 0.170
H 0.632 2.378 0.927
C -0.770 -1.155 0.189
H 0.978 -1.823 -2.601
C 0.250 1.391 0.720
C -2.085 2.324 0.651
H -1.131 -2.152 -0.010
O 1.436 -2.054 0.309
S 2.256 -2.308 -1.019
C 0.590 -0.939 0.356
C -1.629 -0.071 0.290
H -2.194 4.160 0.941
H 2.185 0.431 0.740
C 1.119 0.313 0.622
O -3.278 2.215 0.526
SMILES: O=C(O)c1ccc(OS(=O)(=O)O)cc1

29
C14H12O3
O 6.059 0.067 -0.865
H 0.040 2.938 0.816
C -2.502 -0.135 -0.997
C -0.036 0.796 0.746
O 4.703 2.119 -0.422
H -2.569 -1.619 2.040
C 1.944 2.111 0.295
H 2.442 3.065 0.203
C -1.493 0.718 1.144
C -2.742 -1.470 0.982
H 0.212 -1.329 0.569
C 2.668 0.945 0.060
C -2.270 -0.314 0.368
H -3.368 -0.937 -2.785
H -1.945 1.702 1.009
C -3.662 -2.244 -1.106
C -3.435 -2.432 0.251
H -4.200 -2.988 -1.675
H 6.113 1.047 -0.840
C -3.194 -1.090 -1.729
H -3.795 -3.325 0.743
C 4.091 1.082 -0.306
H -1.557 0.488 2.210
C 0.601 2.031 0.636
H 2.603 -1.203 -0.020
H -2.132 0.757 -1.487
C 0.700 -0.366 0.503
C 2.043 -0.299 0.166
O 4.681 -0.114 -0.511
SMILES: O=C(OO)c1ccc(Cc2ccccc2)cc1

17
C8H7FO
C 0.995 -0.260 -0.805
C -0.138 0.220 -1.455
H -0.134 0.345 -2.530
C -1.281 0.542 -0.732
C -2.471 1.053 -1.442
H -0.179 -0.221 2.377
H 1.939 -1.855 1.844
F 3.224 -1.201 0.455
C -0.171 -0.095 1.301
H 2.528 -0.194 2.040
C -1.296 0.383 0.656
C 0.980 -0.418 0.575
C 2.179 -0.932 1.317
H -2.359 1.140 -2.537
O -3.508 1.363 -0.901
H 1.885 -0.510 -1.362
H -2.193 0.639 1.201
SMILES: O=Cc1ccc(CF)cc1

18
C7H7NO3
H 0.107 1.121 -2.012
H -2.189 1.464 -1.697
H -2.972 -0.052 -1.262
C -2.344 0.752 -0.883
H -1.842 -0.811 1.265
C 0.279 -1.095 1.145
H -2.545 2.018 0.575
O -3.089 1.337 0.174
C -1.014 0.210 -0.428
C 0.153 0.496 -1.129
N 3.665 -0.331 0.946
C 1.380 -0.019 -0.720
O 2.618 -1.357 0.863
H 0.353 -1.711 2.029
O 4.668 -0.811 1.278
H 2.283 0.186 -1.276
C 1.429 -0.804 0.421
C -0.939 -0.595 0.711
SMILES: O=NOc1ccc(CO)cc1

15
C6H5NO3
O -2.338 -0.559 -1.912
H -2.675 -0.316 0.609
C 0.964 0.286 -0.547
H -1.990 -0.594 -2.804
C -1.654 -0.147 0.300
H 1.979 0.471 -0.867
N 2.683 -0.263 1.726
C -0.023 -0.034 -1.473
O 1.589 0.712 1.743
C -0.668 0.158 1.225
C 0.635 0.374 0.796
H 0.226 -0.107 -2.524
O 3.498 0.035 2.499
H -0.897 0.233 2.278
C -1.329 -0.248 -1.049
SMILES: O=NOc1ccc(O)cc1

15
C6H4ClNO3
C 0.065 0.346 1.194
H 0.823 -0.227 -2.062
O 2.778 -2.813 0.492
C -1.554 1.362 -0.251
H -1.632 1.472 1.888
O 0.618 -2.651 0.278
N 1.742 -2.243 0.345
C -1.092 1.096 1.033
O 1.930 -0.806 0.233
C -0.882 0.897 -1.375
C 0.275 0.148 -1.210
C 0.732 -0.116 0.071
H 0.452 0.123 2.177
H -1.261 1.120 -2.360
Cl -2.995 2.294 -0.453
SMILES: O=[N+]([O-])Oc1ccc(Cl)cc1